## Proton affinities (calculated, gas phase, 298.15 K, from a machine-learned potential, ±3 kJ/mol)

### C#Cc1ccc(B(OCc2ccncc2)OC(=O)O)c(C)n1

ion formed,atom,proton affinity (kJ/mol)
C#Cc1ccc(B(OCc2ccncc2)OC(=O)O)c(C)[nH+]1,N,966
C#Cc1ccc(B(OCc2cc[nH+]cc2)OC(=O)O)c(C)n1,N,943
C#Cc1ccc(B(OCc2ccncc2)OC(O)=[OH+])c(C)n1,O,818
C#Cc1ccc(B(OCc2ccncc2)[OH+]C(=O)O)c(C)n1,O,742
C#Cc1ccc(B(OCc2ccncc2)OC(=O)[OH2+])c(C)n1,O,724

### CC(=O)Oc1cccc2ccc(C(N)=O)cc12

ion formed,atom,proton affinity (kJ/mol)
CC(=O)Oc1cccc2ccc(C(N)=[OH+])cc12,O,907
CC(=[OH+])Oc1cccc2ccc(C(N)=O)cc12,O,848